One bond to hydrogen stretched or pressed: computed positions (Å) and forces (eV/Å, ±0.009); atoms in the order of the SMILES, hydrogens last

molecule	bond	relaxed length (Å)	length (Å)	force on H, away from its neighbour (eV/Å)	energy above the relaxed shape (eV)
CC/C=C(\O)CNC(C)=O	C9–H22	1.087	0.955	6.554	0.379
COC(CC(C)C)(OC)OC(C)=O	C1–H16	1.087	1.196	-2.650	0.160
CC(=O)CC(=O)OC(C)C	C1–H11	1.084	1.192	-2.724	0.163
COCC[C@H](C#N)c1ccc(C#N)cc1	C14–H26	1.080	1.405	-4.825	1.056
O[C@H](Cc1ccc(F)cc1)[C@H](O)C1CCC1	C3–H19	1.093	1.311	-3.867	0.521
COCCCCOC(F)(F)F	C6–H21	1.089	1.197	-2.637	0.158

**CC/C=C(\O)CNC(C)=O**

atom x y z Fx Fy Fz
C1 3.519 -0.515 -0.433 0.016 0.025 -0.006
C2 2.547 -1.404 0.339 -0.009 -0.010 0.023
C3 1.179 -1.397 -0.266 -0.024 0.001 -0.004
C4 0.094 -0.884 0.322 0.005 0.015 0.002
O5 0.152 -0.333 1.564 0.023 -0.015 -0.019
C6 -1.261 -0.899 -0.321 -0.013 -0.027 0.012
N7 -1.795 0.430 -0.601 0.002 -0.003 0.007
C8 -2.320 1.204 0.371 -0.037 0.053 0.199
C9 -2.875 2.536 -0.052 0.524 -0.555 6.211
O10 -2.337 0.843 1.545 0.019 -0.030 -0.042
H11 3.171 0.518 -0.433 0.008 -0.012 0.004
H12 3.602 -0.838 -1.471 0.002 -0.001 -0.003
H13 4.515 -0.541 0.008 -0.018 -0.005 -0.007
H14 2.932 -2.426 0.357 0.003 0.003 0.001
H15 2.479 -1.070 1.373 0.003 0.002 -0.002
H16 1.054 -1.817 -1.257 0.003 0.003 -0.005
H17 -0.727 0.015 1.791 -0.015 0.006 0.007
H18 -1.212 -1.446 -1.258 -0.001 0.003 -0.010
H19 -1.974 -1.401 0.336 0.013 0.012 -0.007
H20 -1.706 0.806 -1.526 0.008 0.001 -0.036
H21 -2.218 3.319 0.324 -0.005 -0.024 0.097
H22 -2.961 2.623 -0.999 -0.562 0.571 -6.505
H23 -3.848 2.665 0.416 0.052 -0.011 0.081

**COC(CC(C)C)(OC)OC(C)=O**

atom x y z Fx Fy Fz
C1 -0.529 -1.672 -2.354 -2.269 0.163 0.546
O2 0.176 -0.634 -1.682 -0.123 -0.083 -0.060
C3 0.223 -0.746 -0.303 -0.034 -0.018 0.048
C4 1.027 0.438 0.211 0.005 0.005 -0.041
C5 0.571 1.827 -0.241 -0.022 0.027 0.030
C6 1.617 2.844 0.204 -0.001 0.001 0.014
C7 -0.799 2.227 0.302 0.028 -0.022 -0.023
O8 0.715 -1.985 0.105 -0.008 -0.007 -0.006
C9 2.063 -2.252 -0.245 0.007 -0.013 -0.005
O10 -1.137 -0.764 0.134 0.022 0.012 0.030
C11 -1.440 -0.838 1.454 0.013 0.016 -0.041
C12 -2.930 -0.905 1.618 -0.025 -0.019 0.001
O13 -0.644 -0.821 2.350 0.014 -0.001 0.017
H14 -0.381 -1.489 -3.414 -0.095 0.024 0.033
H15 -0.133 -2.651 -2.088 -0.097 0.008 0.039
H16 -1.696 -1.633 -2.094 2.578 -0.112 -0.606
H17 2.045 0.288 -0.153 -0.008 0.004 0.004
H18 1.052 0.378 1.297 0.004 -0.009 0.023
H19 0.527 1.831 -1.331 0.000 -0.007 -0.012
H20 2.603 2.605 -0.196 0.003 -0.003 -0.003
H21 1.350 3.847 -0.128 0.000 -0.001 -0.005
H22 1.692 2.862 1.294 0.000 -0.004 -0.008
H23 -1.595 1.619 -0.121 -0.009 -0.004 0.001
H24 -1.007 3.269 0.060 0.001 0.017 -0.003
H25 -0.824 2.125 1.389 -0.002 0.001 0.015
H26 2.191 -3.327 -0.151 -0.004 0.013 0.001
H27 2.273 -1.951 -1.272 0.003 -0.006 -0.001
H28 2.755 -1.751 0.431 0.007 0.007 0.010
H29 -3.342 -1.691 0.991 0.004 0.006 0.007
H30 -3.168 -1.084 2.661 0.002 0.007 -0.002
H31 -3.366 0.041 1.297 0.005 -0.001 -0.003

**CC(=O)CC(=O)OC(C)C**

atom x y z Fx Fy Fz
C1 -1.247 0.016 2.446 0.244 0.268 2.421
C2 -1.337 1.365 1.786 0.014 0.079 0.151
O3 -1.136 2.396 2.382 -0.003 -0.013 -0.042
C4 -1.734 1.390 0.313 0.023 -0.027 -0.007
C5 -1.120 0.257 -0.466 -0.004 -0.015 -0.004
O6 -1.701 -0.742 -0.806 -0.008 0.000 0.003
O7 0.179 0.495 -0.697 0.011 0.004 -0.002
C8 0.912 -0.552 -1.385 0.026 0.002 -0.005
C9 1.299 -1.627 -0.392 0.001 -0.009 -0.014
C10 2.106 0.125 -2.014 -0.018 0.004 0.009
H11 -1.140 0.150 3.626 -0.244 -0.304 -2.696
H12 -2.119 -0.589 2.201 -0.018 -0.008 0.078
H13 -0.374 -0.513 2.059 0.003 0.012 0.092
H14 -1.438 2.351 -0.096 0.004 0.004 0.008
H15 -2.816 1.280 0.257 -0.021 -0.002 0.001
H16 0.251 -0.966 -2.145 -0.001 -0.001 0.000
H17 1.864 -2.409 -0.897 -0.007 0.014 0.013
H18 1.923 -1.202 0.394 0.002 -0.002 -0.003
H19 0.415 -2.079 0.053 -0.004 -0.006 0.000
H20 2.738 0.570 -1.246 0.002 0.002 0.004
H21 2.695 -0.606 -2.565 0.000 0.000 -0.003
H22 1.791 0.908 -2.700 -0.002 -0.002 -0.004

**COCC[C@H](C#N)c1ccc(C#N)cc1**

atom x y z Fx Fy Fz
C1 -0.262 1.800 -2.930 0.011 0.008 0.006
O2 0.734 1.087 -2.229 0.008 -0.018 0.004
C3 0.387 -0.273 -2.080 -0.027 0.022 -0.020
C4 1.473 -0.959 -1.285 -0.004 0.024 0.001
C5 1.725 -0.266 0.070 0.029 0.041 -0.017
C6 2.808 -0.964 0.770 -0.052 0.029 -0.016
N7 3.646 -1.552 1.307 0.038 -0.025 0.020
C8 0.475 -0.205 0.922 -0.047 -0.091 0.062
C9 0.057 -1.308 1.665 0.032 -0.015 -0.014
C10 -1.122 -1.261 2.392 0.090 -0.031 -0.038
C11 -1.894 -0.100 2.382 -0.315 0.287 0.076
C12 -3.116 -0.046 3.132 0.090 -0.017 -0.054
N13 -4.104 -0.003 3.733 -0.072 0.002 0.047
C14 -1.481 1.012 1.646 -2.282 3.494 -0.018
C15 -0.300 0.953 0.920 -0.146 0.353 -0.053
H16 -1.216 1.763 -2.396 -0.012 0.003 0.002
H17 -0.406 1.392 -3.934 0.004 -0.003 -0.002
H18 0.070 2.831 -3.006 -0.003 -0.005 -0.003
H19 -0.581 -0.355 -1.570 0.009 -0.006 -0.001
H20 0.288 -0.749 -3.062 0.004 0.000 0.014
H21 2.403 -0.955 -1.853 0.003 0.001 0.004
H22 1.190 -1.997 -1.113 -0.005 -0.024 0.002
H23 2.061 0.752 -0.131 -0.010 -0.024 0.003
H24 0.665 -2.204 1.687 -0.003 0.006 0.002
H25 -1.444 -2.115 2.972 -0.013 0.037 -0.009
H26 -2.262 2.180 1.651 2.662 -4.024 -0.001
H27 0.023 1.808 0.342 0.009 -0.024 0.001

**O[C@H](Cc1ccc(F)cc1)[C@H](O)C1CCC1**

atom x y z Fx Fy Fz
O1 1.237 -0.763 0.249 -0.044 -0.065 -0.045
C2 0.135 0.004 -0.222 -0.180 0.220 -0.049
C3 -0.888 -0.872 -0.941 -2.490 1.861 -0.900
C4 -1.401 -1.971 -0.053 -0.157 0.149 -0.056
C5 -0.866 -3.257 -0.125 0.041 0.002 -0.060
C6 -1.294 -4.268 0.732 -0.014 -0.006 0.032
C7 -2.269 -3.970 1.664 0.006 -0.029 -0.002
F8 -2.694 -4.937 2.493 0.007 0.017 -0.012
C9 -2.828 -2.708 1.769 0.023 -0.010 0.000
C10 -2.384 -1.715 0.906 -0.006 -0.006 0.035
C11 0.734 1.059 -1.145 0.012 0.025 0.007
O12 1.467 0.441 -2.190 0.011 -0.021 -0.005
C13 1.582 2.053 -0.385 -0.032 0.015 0.018
C14 2.076 3.309 -1.133 0.038 -0.008 -0.010
C15 1.818 4.121 0.156 -0.007 0.006 0.004
C16 0.876 2.989 0.625 0.019 0.001 -0.018
H17 0.891 -1.525 0.722 0.008 -0.005 0.010
H18 -0.352 0.510 0.620 0.004 -0.011 0.003
H19 -1.880 -0.108 -1.330 2.939 -2.244 1.132
H20 -0.420 -1.287 -1.833 -0.136 0.099 -0.083
H21 -0.111 -3.477 -0.869 -0.010 0.001 0.009
H22 -0.888 -5.268 0.681 -0.005 0.013 -0.005
H23 -3.592 -2.521 2.508 -0.005 0.006 0.001
H24 -2.814 -0.724 0.974 -0.003 0.007 -0.018
H25 -0.085 1.596 -1.631 -0.004 -0.012 0.007
H26 2.068 -0.176 -1.761 0.002 0.011 -0.011
H27 2.414 1.535 0.094 0.009 -0.001 0.002
H28 1.375 3.583 -1.922 -0.004 -0.001 -0.005
H29 3.083 3.298 -1.544 -0.026 -0.002 0.015
H30 1.401 5.120 0.056 0.003 -0.012 -0.001
H31 2.710 4.169 0.777 0.003 0.001 0.000
H32 -0.153 3.182 0.316 -0.001 -0.004 0.003
H33 0.887 2.710 1.676 -0.002 0.001 0.002

**COCCCCOC(F)(F)F**

atom x y z Fx Fy Fz
C1 -1.639 2.542 0.664 -0.012 -0.043 -0.022
O2 -0.350 1.988 0.536 0.009 0.010 0.003
C3 -0.191 1.330 -0.704 -0.037 -0.017 0.001
C4 1.213 0.772 -0.786 0.015 -0.005 0.013
C5 1.594 -0.097 0.410 -0.110 0.026 -0.020
C6 0.606 -1.198 0.706 -2.106 0.857 0.472
O7 0.488 -2.005 -0.487 -0.020 0.119 0.101
C8 -0.391 -3.004 -0.413 -0.043 -0.044 0.010
F9 -1.638 -2.580 -0.162 -0.002 -0.008 -0.025
F10 -0.401 -3.643 -1.571 0.006 0.000 0.004
F11 -0.093 -3.887 0.548 0.002 0.006 0.003
H12 -1.701 3.005 1.644 0.002 0.009 0.015
H13 -1.821 3.298 -0.105 -0.005 0.006 -0.006
H14 -2.410 1.767 0.581 0.018 0.023 0.007
H15 -0.367 2.032 -1.527 0.000 -0.002 -0.001
H16 -0.937 0.528 -0.795 0.027 0.027 -0.005
H17 1.295 0.194 -1.707 -0.006 0.004 -0.003
H18 1.922 1.597 -0.856 0.000 0.001 -0.001
H19 1.659 0.520 1.305 -0.001 0.006 0.016
H20 2.578 -0.536 0.240 -0.012 -0.019 0.006
H21 -0.471 -0.754 0.982 2.380 -0.982 -0.572
H22 0.954 -1.829 1.523 -0.105 0.026 0.006